## Calculated conformers (gas phase, atoms numbered as in the SMILES, hydrogens last, machine-learned potential, ±0.4 kJ/mol)

### C[C@H](O)C(=O)OCc1ccccc1

conformer	shape	ΔE (kJ/mol)
1	C1-C2-O3-H18 -120°; C1-C2-C4-O5 117°; C2-C4-O6-C7 177°; C4-O6-C7-C8 -87°; O6-C7-C8-C9 90°; hydrogen bond O3-H···O5 2.04 Å	0.00
2	C1-C2-O3-H18 -130°; C1-C2-C4-O5 125°; C2-C4-O6-C7 -176°; C4-O6-C7-C8 84°; O6-C7-C8-C9 -100°; hydrogen bond O3-H···O5 2.05 Å	0.71
3	C1-C2-O3-H18 -125°; C1-C2-C4-O5 121°; C2-C4-O6-C7 -180°; C4-O6-C7-C8 -176°; O6-C7-C8-C9 -95°; hydrogen bond O3-H···O5 2.05 Å	2.93
4	C1-C2-O3-H18 -127°; C1-C2-C4-O5 123°; C2-C4-O6-C7 -179°; C4-O6-C7-C8 178°; O6-C7-C8-C9 119°; hydrogen bond O3-H···O5 2.05 Å	3.45
5	C1-C2-O3-H18 -123°; C1-C2-C4-O5 120°; C2-C4-O6-C7 179°; C4-O6-C7-C8 -175°; O6-C7-C8-C9 47°; hydrogen bond O3-H···O5 2.05 Å	3.68

### O=C(Nc1ccccc1)NC1CCCCCCC1

conformer	shape	ΔE (kJ/mol)
1	O1-C2-N3-C4 176°; C2-N3-C4-C5 -131°; O1-C2-N10-C11 -9°; C2-N10-C11-C12 -71°	0.00
2	O1-C2-N3-C4 -176°; C2-N3-C4-C5 -50°; O1-C2-N10-C11 10°; C2-N10-C11-C12 -165°	0.54
3	O1-C2-N3-C4 4°; C2-N3-C4-C5 -16°; O1-C2-N10-C11 10°; C2-N10-C11-C12 -160°	1.32
4	O1-C2-N3-C4 -3°; C2-N3-C4-C5 -167°; O1-C2-N10-C11 -10°; C2-N10-C11-C12 166°	1.37
5	O1-C2-N3-C4 1°; C2-N3-C4-C5 -171°; O1-C2-N10-C11 -11°; C2-N10-C11-C12 -74°	2.81